**Conformers of O=C[C@H]1C[C@H](NC(=O)[C@@]23CCC[C@@H]2CCC3)CC[C@H]1OC(F)(F)F (computed, gas phase, atoms numbered as in the SMILES, hydrogens last, ±0.1 kcal/mol)**

conformer,shape,relative energy (kcal/mol)
1,O1-C2-C3-C4 -150°; C4-C5-N6-C7 75°; C5-N6-C7-O8 -7°; N6-C7-C9-C10 -173°; C18-C19-O20-C21 -94°; C2 on C3 equatorial; N6 on C5 axial; O20 on C19 axial,0.00
2,O1-C2-C3-C4 14°; C4-C5-N6-C7 165°; C5-N6-C7-O8 0°; N6-C7-C9-C10 39°; C18-C19-O20-C21 -111°; C2 on C3 axial; N6 on C5 equatorial; O20 on C19 equatorial,1.06
3,O1-C2-C3-C4 8°; C4-C5-N6-C7 94°; C5-N6-C7-O8 5°; N6-C7-C9-C10 94°; C18-C19-O20-C21 -127°; C2 on C3 axial; N6 on C5 equatorial; O20 on C19 equatorial,1.16
4,O1-C2-C3-C4 14°; C4-C5-N6-C7 160°; C5-N6-C7-O8 -1°; N6-C7-C9-C10 -169°; C18-C19-O20-C21 -132°; C2 on C3 axial; N6 on C5 equatorial; O20 on C19 equatorial,2.08
5,O1-C2-C3-C4 137°; C4-C5-N6-C7 72°; C5-N6-C7-O8 1°; N6-C7-C9-C10 -27°; C18-C19-O20-C21 -105°; C2 on C3 equatorial; N6 on C5 axial; O20 on C19 axial,2.10